Conformers of CC(=O)NC[C@H]1C[C@H](CCO)[C@]2(NN)C[C@@H]2N1B(O)OCO, calculated (isolated molecules, atoms numbered as in the SMILES, hydrogens last, machine-learned potential, ±0.4 kJ/mol)

conformer	shape	relative energy (kJ/mol)
1	C1-C2-N4-C5 -177°; C2-N4-C5-C6 -178°; N4-C5-C6-C7 168°; C7-C8-C9-C10 121°; C8-C9-C10-O11 63°; hydrogen bond N4-H···O20 2.18 Å; hydrogen bond O19-H···O22 2.06 Å	0.00
2	C1-C2-N4-C5 13°; C2-N4-C5-C6 107°; N4-C5-C6-C7 -67°; C7-C8-C9-C10 59°; C8-C9-C10-O11 51°; hydrogen bond N14-H···O3 2.22 Å; hydrogen bond O19-H···O22 2.04 Å	7.96
3	C1-C2-N4-C5 179°; C2-N4-C5-C6 -100°; N4-C5-C6-C7 67°; C7-C8-C9-C10 -78°; C8-C9-C10-O11 63°; hydrogen bond O19-H···O22 2.08 Å	14.20
4	C1-C2-N4-C5 -177°; C2-N4-C5-C6 79°; N4-C5-C6-C7 52°; C7-C8-C9-C10 162°; C8-C9-C10-O11 -57°; hydrogen bond O19-H···O22 2.08 Å	19.60